A relaxed molecule: computed positions (Å); atoms in the order of the SMILES, hydrogens last

30
C9H19OP
C 0.520 -0.470 3.490
P 0.801 -0.411 1.710
C 2.330 -1.331 1.457
O 0.840 0.966 1.172
C -0.506 -1.460 1.023
C -0.324 -1.866 -0.445
C -0.118 -0.705 -1.415
C -1.237 0.329 -1.390
C -0.977 1.458 -2.352
C -0.013 2.530 -1.930
C -1.484 2.834 -2.032
H -0.446 -0.018 3.708
H 1.294 0.118 3.982
H 0.539 -1.489 3.872
H 3.137 -0.816 1.974
H 2.251 -2.351 1.834
H 2.560 -1.356 0.394
H -1.436 -0.905 1.160
H -0.577 -2.355 1.648
H 0.522 -2.553 -0.521
H -1.206 -2.436 -0.746
H -0.023 -1.112 -2.425
H 0.820 -0.190 -1.191
H -1.309 0.756 -0.388
H -2.195 -0.151 -1.616
H -0.964 1.185 -3.401
H 0.639 2.956 -2.676
H 0.411 2.430 -0.940
H -2.033 2.956 -1.109
H -1.818 3.459 -2.846

SMILES: CP(C)(=O)CCCCC1CC1